**Computed tautomers (gas phase, 298.15 K, from a machine-learned potential, ±0.4 kcal/mol)**

tautomer A	tautomer B	ΔH (A to B) (kcal/mol)	ΔG (A to B) (kcal/mol)
CS(=O)C(=S)C[N+](=O)[O-]	CS(=O)C(S)=C=[N+]([O-])O	33.0	32.2
CS(=O)C(=S)C[N+](=O)[O-]	CS(=O)C(S)=C[N+](=O)[O-]	-3.8	-3.1
CS(=O)C(=S)C[N+](=O)[O-]	CS(=O)C(=S)C=[N+]([O-])O	6.8	7.0